Heats of reaction (computed, isolated molecules, 298.15 K, from a machine-learned potential, ±3 kJ/mol)

reaction: type | ΔH (kJ/mol)
CC#CC(C)=NC + [H][H] (hydrogen) ⇌ CC#CC(C)NC: hydrogenation of the C=N bond | -87
CC#CC(C)=NC + ClCl (chlorine) ⇌ CC#CC(C)=NCCl + Cl (hydrogen chloride): chlorination of a saturated carbon | -134
BrCC=CCBr + C (methane) ⇌ C=CCBr + CCBr (bromoethane): exchange of groups with methane | 18
BrCC=CCBr + BrBr (bromine) ⇌ BrCC(Br)C(Br)CBr: addition of bromine to the C=C bond | -121
CC(=O)Oc1ccc(N(C)C)nc1 + ClCl (chlorine) ⇌ CN(C)c1ccc(OC(=O)CCl)cn1 + Cl (hydrogen chloride): chlorination of a saturated carbon | -96
CC(=O)Oc1ccc(N(C)C)nc1 + ClCl (chlorine) ⇌ CC(=O)Oc1ccc(N(C)CCl)nc1 + Cl (hydrogen chloride): chlorination of a saturated carbon | -138
CC(=O)NCC(C(=O)NCCN)C(F)(F)F + O (water) ⇌ CC(=O)O (acetic acid) + NCCNC(=O)C(CN)C(F)(F)F: hydrolysis of the C(=O)-N bond | 28
CC(=O)NCC(C(=O)NCCN)C(F)(F)F + ClCl (chlorine) ⇌ CC(=O)NC(Cl)C(C(=O)NCCN)C(F)(F)F + Cl (hydrogen chloride): chlorination of a saturated carbon | -113
CN(C)C(N)C(=O)OCCN + C (methane) ⇌ CC(=O)OCCN + CN(C)CN: exchange of groups with methane | 9
CN(C)C(N)C(=O)OCCN + ClCl (chlorine) ⇌ CN(C)C(N)(Cl)C(=O)OCCN + Cl (hydrogen chloride): chlorination of a saturated carbon | -133
COCCC(=O)Oc1ccccc1 + O[N+](=O)[O-] (nitric acid) ⇌ COCCC(=O)Oc1ccc([N+](=O)[O-])cc1 + O (water): nitration of the aromatic ring with nitric acid | -127
COCCC(=O)Oc1ccccc1 + C (methane) ⇌ CCCOC + O=COc1ccccc1: exchange of groups with methane | 41